Conformers (calculated, gas phase, atoms numbered as in the SMILES, hydrogens last, machine-learned potential, ±0.4 kJ/mol)

**C#C[C@@]1(O)Cc2noc(S(N)(=O)=O)c2[C@H](S(=O)(=O)NC(C)(C)C)C1**

conformer  shape                                                                                                                                                                                                         ΔE (kJ/mol)
1          C2-C3-O4-H26 48°; O8-C9-S10-N11 -88°; C9-S10-N11-H29 76°; C14-C15-S16-O17 -6°; C15-S16-N19-C20 82°; hydrogen bond N11-H···O17 1.97 Å; hydrogen bond N19-H···O13 1.94 Å                                        0.0
2          C2-C3-O4-H26 -168°; O8-C9-S10-N11 -89°; C9-S10-N11-H29 -60°; C14-C15-S16-O17 -66°; C15-S16-N19-C20 -65°; hydrogen bond O4-H···O17 1.77 Å; hydrogen bond N11-H···O18 1.99 Å                                    10.5
3          C2-C3-O4-H26 -70°; O8-C9-S10-N11 167°; C9-S10-N11-H29 -131°; C14-C15-S16-O17 -144°; C15-S16-N19-C20 162°; hydrogen bond O4-H···O17 2.25 Å; hydrogen bond N11-H···O18 2.04 Å; hydrogen bond N19-H···O4 2.04 Å  14.3
4          C2-C3-O4-H26 44°; O8-C9-S10-N11 166°; C9-S10-N11-H29 68°; C14-C15-S16-O17 -174°; C15-S16-N19-C20 116°; hydrogen bond N11-H···O18 1.95 Å                                                                       19.5
5          C2-C3-O4-H26 -78°; O8-C9-S10-N11 51°; C9-S10-N11-H29 -114°; C14-C15-S16-O17 -146°; C15-S16-N19-C20 138°; hydrogen bond O4-H···O17 2.16 Å; hydrogen bond N19-H···O4 2.05 Å                                     25.2

**O/N=C/COc1cccnn1**

conformer  shape                                                                     ΔE (kJ/mol)
1          H12-O1-N2-C3 -180°; N2-C3-C4-O5 112°; C3-C4-O5-C6 77°; C4-O5-C6-C7 179°   0.0
2          H12-O1-N2-C3 179°; N2-C3-C4-O5 122°; C3-C4-O5-C6 176°; C4-O5-C6-C7 -180°  1.6
3          H12-O1-N2-C3 -178°; N2-C3-C4-O5 -2°; C3-C4-O5-C6 -77°; C4-O5-C6-C7 174°   7.2
4          H12-O1-N2-C3 177°; N2-C3-C4-O5 139°; C3-C4-O5-C6 -80°; C4-O5-C6-C7 178°   7.5

**C=C[C@@H](OC/C=C/Br)P(C)C**

conformer  shape                                                                                       ΔE (kJ/mol)
1          C1-C2-C3-O4 -11°; C2-C3-O4-C5 -82°; C3-O4-C5-C6 171°; O4-C5-C6-C7 -4°; C2-C3-P9-C10 -178°   0.0
2          C1-C2-C3-O4 -13°; C2-C3-O4-C5 -80°; C3-O4-C5-C6 175°; O4-C5-C6-C7 -121°; C2-C3-P9-C10 -77°  2.3
3          C1-C2-C3-O4 131°; C2-C3-O4-C5 -71°; C3-O4-C5-C6 178°; O4-C5-C6-C7 -3°; C2-C3-P9-C10 171°    4.3
4          C1-C2-C3-O4 131°; C2-C3-O4-C5 -70°; C3-O4-C5-C6 -180°; O4-C5-C6-C7 -1°; C2-C3-P9-C10 -71°   4.8

**CS[C@@H](C)CCCc1ccccc1**

conformer  shape                                                                                     ΔE (kJ/mol)
1          C1-S2-C3-C4 178°; S2-C3-C5-C6 -64°; C3-C5-C6-C7 159°; C5-C6-C7-C8 -67°; C6-C7-C8-C9 106°  0.0
2          C1-S2-C3-C4 -73°; S2-C3-C5-C6 56°; C3-C5-C6-C7 -176°; C5-C6-C7-C8 63°; C6-C7-C8-C9 71°    0.7
3          C1-S2-C3-C4 68°; S2-C3-C5-C6 58°; C3-C5-C6-C7 56°; C5-C6-C7-C8 56°; C6-C7-C8-C9 -115°     2.5
4          C1-S2-C3-C4 -70°; S2-C3-C5-C6 51°; C3-C5-C6-C7 59°; C5-C6-C7-C8 58°; C6-C7-C8-C9 66°      2.8
5          C1-S2-C3-C4 167°; S2-C3-C5-C6 176°; C3-C5-C6-C7 -59°; C5-C6-C7-C8 -55°; C6-C7-C8-C9 -63°  3.0